Computed enthalpies of isomers (isolated molecules, 298.15 K):

**C12H14NP (±0.2 kcal/mol)**

| isomer | enthalpy above the lowest of these (kcal/mol) |
| --- | --- |
| C/C(=C\P(C)C)c1ccc(C#N)cc1 | 0.0 |
| C/C(=C/P(C)C)c1ccc(C#N)cc1 | 0.9 |

**C7H12F3NO2 (±0.6 kcal/mol)**

| isomer | enthalpy above the lowest of these (kcal/mol) |
| --- | --- |
| CC(C)CNC(=O)COC(F)(F)F | 0.0 |
| CCCC(=O)N(C)COC(F)(F)F | 6.2 |

**C5H7F2NO3S (±0.2 kcal/mol)**

| isomer | enthalpy above the lowest of these (kcal/mol) |
| --- | --- |
| CS(=O)(=O)/C=N/C(=O)CC(F)F | 0.9 |
| CS(=O)(=O)/C=N\C(=O)CC(F)F | 0.0 |

**C7H12N2O3 (±0.2 kcal/mol)**

| isomer | enthalpy above the lowest of these (kcal/mol) |
| --- | --- |
| CC(=O)NC/N=C/COC(C)=O | 0.0 |
| CC(=O)NC/N=C\COC(C)=O | 3.8 |

**C8H15BO2 (±0.2 kcal/mol)**

| isomer | enthalpy above the lowest of these (kcal/mol) |
| --- | --- |
| CC(C)[C@@H]1C[C@H]1/C=C\B(O)O | 1.2 |
| CC(C)[C@@H]1C[C@@H]1/C=C\B(O)O | 2.7 |
| CC(C)[C@@H]1C[C@@H]1/C=C/B(O)O | 1.0 |
| CC(C)[C@@H]1C[C@H]1/C=C/B(O)O | 0.0 |

**C15H20O (±0.3 kcal/mol)**

| isomer | enthalpy above the lowest of these (kcal/mol) |
| --- | --- |
| Cc1ccc(CC(=O)/C=C\C(C)(C)C)cc1 | 5.6 |
| Cc1ccc(CC(=O)/C=C/C(C)(C)C)cc1 | 0.0 |